**Reaction energies, calculated (gas phase, 298.15 K, ±2 kJ/mol)**

reaction	type	ΔH (kJ/mol)	ΔG (kJ/mol)
C=CC(C)OC(C)=N + C=CC=C ⇌ CC(=N)OC(C)C1CC=CCC1	Diels-Alder reaction with 1,3-butadiene	-170.4	-108.5
C=CC(C)OC(C)=N + Br ⇌ CC(=N)OC(C)CCBr	addition of hydrogen bromide to the C=C bond	-73.1	-28.9
O=C1OCCC1S + ClCl ⇌ O=C1OCC(Cl)C1S + Cl	chlorination of a saturated carbon	-115.7	-113.6
O=C1OCCC1S + ClCl ⇌ O=C1OCCC1(S)Cl + Cl	chlorination of a saturated carbon	-112.7	-109.4